**Conformers of CC#C/C=C/[C@@H]1C[C@H]1C(C)=O (computed, gas phase, atoms numbered as in the SMILES, hydrogens last, ±0.004 eV)**

| conformer | shape | energy above the lowest (eV) |
| --- | --- | --- |
| 1 | C4-C5-C6-C7 -150°; C7-C8-C9-C10 -155° | 0.000 |
| 2 | C4-C5-C6-C7 -19°; C7-C8-C9-C10 -148° | 0.048 |
| 3 | C4-C5-C6-C7 -19°; C7-C8-C9-C10 -151° | 0.048 |
| 4 | C4-C5-C6-C7 88°; C7-C8-C9-C10 -150° | 0.070 |